**Electron affinities of radicals (computed, gas phase, 298.15 K, ±0.5 kcal/mol)**

radical: anion | electron affinity (kcal/mol)
- CC#CCC([NH])(O)OC: CC#CCC([NH-])(O)OC | 42.6
- CC#CCC(N)([O])OC: CC#CCC(N)([O-])OC | 61.7